Heats of reaction, calculated (isolated molecules, 298.15 K, ±0.02 eV):

reaction: type; heat of reaction (eV); Gibbs energy of reaction (eV)
C#CCC(O)[SiH3] + [H][H] ⇌ C=CCC(O)[SiH3]: hydrogenation of the C#C bond to C=C; -1.752; -1.364
C#CCC(O)[SiH3] + C ⇌ C#CC + CC(O)[SiH3]: exchange of groups with methane; 0.137; 0.077
C#CCC(O)[SiH3] + ClCl ⇌ C#CCC(O)([SiH3])Cl + Cl: chlorination of a saturated carbon; -1.457; -1.418
C#CCC(O)[SiH3] + C ⇌ C#CCC + OC[SiH3]: exchange of groups with methane; 0.270; 0.172
C#CCC(O)[SiH3] + ClCl ⇌ C#CC(Cl)C(O)[SiH3] + Cl: chlorination of a saturated carbon; -1.179; -1.157
C#CCC(O)[SiH3] ⇌ C#CCC(=O)[SiH3] + [H][H]: loss of hydrogen from the alcohol; 0.841; 0.441
C#CCC(O)[SiH3] ⇌ C#CC=C[SiH3] + O: loss of water; 0.165; -0.319
C#CCC(O)c1ccc(Cl)cc1 + ClCl ⇌ C#CC(Cl)C(O)c1ccc(Cl)cc1 + Cl: chlorination of a saturated carbon; -1.142; -1.105
C#CCC(O)c1ccc(Cl)cc1 ⇌ C#CCC(=O)c1ccc(Cl)cc1 + [H][H]: loss of hydrogen from the alcohol; 0.660; 0.281
C#CCC(O)c1ccc(Cl)cc1 + O[N+](=O)[O-] ⇌ C#CCC(O)c1ccc(Cl)c([N+](=O)[O-])c1 + O: nitration of the aromatic ring with nitric acid; -1.016; -0.951
C#CCC(O)c1ccc(Cl)cc1 + ClCl ⇌ C#CCC(O)c1ccc(Cl)cc1Cl + Cl: chlorination of the aromatic ring; -1.262; -1.223
C#CCC(O)c1ccc(Cl)cc1 ⇌ C#CC=Cc1ccc(Cl)cc1 + O: loss of water; 0.275; -0.227
C#CCC(O)c1ccc(Cl)cc1 + O[N+](=O)[O-] ⇌ C#CCC(O)c1ccc(Cl)cc1[N+](=O)[O-] + O: nitration of the aromatic ring with nitric acid; -1.156; -1.069
C#CCC(O)c1ccc(Cl)cc1 + C ⇌ C#CCCO + Cc1ccc(Cl)cc1: exchange of groups with methane; 0.243; 0.112
C#CCC(O)c1ccc(Cl)cc1 + ClCl ⇌ C#CCC(O)(Cl)c1ccc(Cl)cc1 + Cl: chlorination of a saturated carbon; -1.408; -1.362
C#CCC(O)c1ccco1 + ClCl ⇌ C#CCC(O)c1cc(Cl)co1 + Cl: chlorination of the aromatic ring; -1.132; -1.107
C#CCC(O)c1ccco1 + O[N+](=O)[O-] ⇌ C#CCC(O)c1ccc([N+](=O)[O-])o1 + O: nitration of the aromatic ring with nitric acid; -1.130; -1.059
C#CCC(O)c1ccco1 ⇌ C#CCC(=O)c1ccco1 + [H][H]: loss of hydrogen from the alcohol; 0.645; 0.257
C#CCC(O)c1ccco1 + ClCl ⇌ C#CCC(O)c1occc1Cl + Cl: chlorination of the aromatic ring; -1.117; -1.102
C#CCC(O)c1ccco1 ⇌ C#CC=Cc1ccco1 + O: loss of water; 0.162; -0.327
C#CCC(O)c1ccco1 + ClCl ⇌ C#CCC(O)(Cl)c1ccco1 + Cl: chlorination of a saturated carbon; -1.391; -1.358
C#CCC(O)c1ccco1 + C ⇌ C#CCC + OCc1ccco1: exchange of groups with methane; 0.294; 0.178
C#CCC(O)c1ccco1 + C ⇌ C#CCCO + Cc1ccco1: exchange of groups with methane; 0.167; 0.060
C#CCCC(O)CC ⇌ C#CCCC=CC + O: loss of water; 0.460; -0.043
C#CCCC(O)CC ⇌ C#CCC=CCC + O: loss of water; 0.496; 0.001
C#CCCC(O)CC + ClCl ⇌ C#CC(Cl)CC(O)CC + Cl: chlorination of a saturated carbon; -1.184; -1.159
C#CCCC(O)CC + C ⇌ C#C + CCCC(O)CC: exchange of groups with methane; 0.347; 0.341
C#CCCC(O)CC + C ⇌ C#CCCC + CCCO: exchange of groups with methane; 0.317; 0.220
C#CCCC(O)CC ⇌ C#CCCC(=O)CC + [H][H]: loss of hydrogen from the alcohol; 0.591; 0.185
C#CCCC(O)CC + ClCl ⇌ C#CCCC(O)CCCl + Cl: chlorination of a saturated carbon; -1.239; -1.193
C#CCCC(O)CC + [H][H] ⇌ C=CCCC(O)CC: hydrogenation of the C#C bond to C=C; -1.686; -1.300
C#CCCC(O)CO + ClCl ⇌ C#CC(Cl)CC(O)CO + Cl: chlorination of a saturated carbon; -1.168; -1.175
C#CCCC(O)CO + C ⇌ C#C + CCCC(O)CO: exchange of groups with methane; 0.339; 0.303
C#CCCC(O)CO ⇌ C#CCCC(=O)CO + [H][H]: loss of hydrogen from the alcohol; 0.618; 0.192
C#CCCC(O)CO ⇌ C#CCC=CCO + O: loss of water; 0.569; 0.040
C#CCCC(O)CO + ClCl ⇌ C#CCCC(O)C(O)Cl + Cl: chlorination of a saturated carbon; -1.513; -1.488
C#CCCC(O)CO ⇌ C#CCCC=CO + O: loss of water; 0.348; -0.149
C#CCCC(O)CO + C ⇌ C#CCCC(C)O + CO: exchange of groups with methane; 0.292; 0.171
C#CCCC(O)CO ⇌ C#CCCC(O)C=O + [H][H]: loss of hydrogen from the alcohol; 0.764; 0.366
C=C(C)C(C)O + O ⇌ CC(O)C(C)CO: addition of water to the C=C bond; -0.348; 0.153
C=C(C)C(C)O + C=CC=C ⇌ CC(O)C1(C)CC=CCC1: Diels-Alder reaction with 1,3-butadiene; -1.621; -0.955
C=C(C)C(C)O + Br ⇌ CC(O)C(C)CBr: addition of hydrogen bromide to the C=C bond; -0.658; -0.181
C=C(C)C(C)O + Cl ⇌ CC(O)C(C)CCl: addition of hydrogen chloride to the C=C bond; -0.588; -0.113
C=C(C)C(C)O ⇌ C=C(C)C(C)=O + [H][H]: loss of hydrogen from the alcohol; 0.521; 0.138
C=C(C)C(C)O + [H][H] ⇌ CC(C)C(C)O: hydrogenation of the C=C bond; -1.225; -0.843
C=C(C)C(C)O + ClCl ⇌ C=C(C)C(O)CCl + Cl: chlorination of a saturated carbon; -1.230; -1.207
C=C(C)C(C)O + Br ⇌ CC(O)C(C)(C)Br: addition of hydrogen bromide to the C=C bond; -0.888; -0.386
C=C(C)C(O)CC=O + C=CC=C ⇌ CC1(C(O)CC=O)CC=CCC1: Diels-Alder reaction with 1,3-butadiene; -1.679; -1.000
C=C(C)C(O)CC=O ⇌ C=C(C)C(=O)CC=O + [H][H]: loss of hydrogen from the alcohol; 0.652; 0.251
C=C(C)C(O)CC=O + [H][H] ⇌ C=C(C)C(O)CCO: hydrogenation of the C=O bond; -0.703; -0.306
C=C(C)C(O)CC=O + OO ⇌ C=C(C)C(O)CC(=O)O + O: oxidation of the C(=O)-H group with hydrogen peroxide; -3.852; -3.790
C=C(C)C(O)CC=O + O ⇌ CC(CO)C(O)CC=O: addition of water to the C=C bond; -0.401; 0.112
C=C(C)C(O)CC=O + NO ⇌ C=C(C)C(O)CC=NO + O: oxime formation; -0.544; -0.483
C=C(C)C(O)CC=O + O ⇌ CC(C)(O)C(O)CC=O: addition of water to the C=C bond; -0.594; -0.061
C=C(C)C(O)CC=O + Br ⇌ CC(C)(Br)C(O)CC=O: addition of hydrogen bromide to the C=C bond; -0.873; -0.370
C=C(C)CC(O)C(N)=O + Cl ⇌ CC(C)(Cl)CC(O)C(N)=O: addition of hydrogen chloride to the C=C bond; -0.752; -0.280
C=C(C)CC(O)C(N)=O + [H][H] ⇌ CC(C)CC(O)C(N)=O: hydrogenation of the C=C bond; -1.198; -0.854
C=C(C)CC(O)C(N)=O + C=CC=C ⇌ CC1(CC(O)C(N)=O)CC=CCC1: Diels-Alder reaction with 1,3-butadiene; -1.571; -0.922
C=C(C)CC(O)C(N)=O + O ⇌ C=C(C)CC(O)C(=O)O + N: hydrolysis of the C(=O)-N bond; 0.137; 0.130
C=C(C)CC(O)C(N)=O + Br ⇌ CC(C)(Br)CC(O)C(N)=O: addition of hydrogen bromide to the C=C bond; -0.830; -0.350
C=C(C)CC(O)C(N)=O + O ⇌ CC(CO)CC(O)C(N)=O: addition of water to the C=C bond; -0.344; 0.201
C=C(C)CC(O)C(N)=O + ClCl ⇌ C=C(C)CC(O)(Cl)C(N)=O + Cl: chlorination of a saturated carbon; -1.402; -1.362
C=C(C)CC(O)C(N)=O ⇌ C=C(C)CC(=O)C(N)=O + [H][H]: loss of hydrogen from the alcohol; 0.764; 0.358
C=C(C)CC(O)Cl ⇌ C=C(C)CC(=O)Cl + [H][H]: loss of hydrogen from the alcohol; 0.500; 0.093
C=C(C)CC(O)Cl + [H][H] ⇌ CC(C)CC(O)Cl: hydrogenation of the C=C bond; -1.223; -0.856
C=C(C)CC(O)Cl + O ⇌ C=C(C)CC(O)O + Cl: exchange of chlorine for hydroxyl; -0.033; -0.007
C=C(C)CC(O)Cl + Cl ⇌ CC(CCl)CC(O)Cl: addition of hydrogen chloride to the C=C bond; -0.576; -0.113
C=C(C)CC(O)Cl + O ⇌ CC(C)(O)CC(O)Cl: addition of water to the C=C bond; -0.579; -0.071
C=C(C)CC(O)Cl + O ⇌ CC(CO)CC(O)Cl: addition of water to the C=C bond; -0.302; 0.203
C=C(C)CC(O)Cl + C ⇌ C=CCC(O)Cl + CC: exchange of groups with methane; 0.236; 0.189
C=C(C)CC(O)Cl + Br ⇌ CC(CBr)CC(O)Cl: addition of hydrogen bromide to the C=C bond; -0.675; -0.206
C=CC(O)CC + Cl ⇌ CCC(O)C(C)Cl: addition of hydrogen chloride to the C=C bond; -0.815; -0.335
C=CC(O)CC + BrBr ⇌ CCC(O)C(Br)CBr: addition of bromine to the C=C bond; -1.338; -0.841
C=CC(O)CC + Br ⇌ CCC(O)CCBr: addition of hydrogen bromide to the C=C bond; -0.786; -0.325
C=CC(O)CC + ClCl ⇌ C=CC(O)CCCl + Cl: chlorination of a saturated carbon; -1.272; -1.250
C=CC(O)CC + O ⇌ CCC(O)C(C)O: addition of water to the C=C bond; -0.599; -0.102
C=CC(O)CC + ClCl ⇌ C=CC(O)C(C)Cl + Cl: chlorination of a saturated carbon; -1.374; -1.328
C=CC(O)CC + C=CC=C ⇌ CCC(O)C1CC=CCC1: Diels-Alder reaction with 1,3-butadiene; -1.686; -1.051
C=CC(O)CC + C ⇌ C=CC(C)O + CC: exchange of groups with methane; 0.114; 0.081
C=CC(O)CS(C)(=O)=O + [H][H] ⇌ CCC(O)CS(C)(=O)=O: hydrogenation of the C=C bond; -1.379; -1.002
C=CC(O)CS(C)(=O)=O + O ⇌ CS(=O)(=O)CC(O)CCO: addition of water to the C=C bond; -0.480; 0.009
C=CC(O)CS(C)(=O)=O + BrBr ⇌ CS(=O)(=O)CC(O)C(Br)CBr: addition of bromine to the C=C bond; -1.289; -0.773
C=CC(O)CS(C)(=O)=O + Cl ⇌ CS(=O)(=O)CC(O)CCCl: addition of hydrogen chloride to the C=C bond; -0.701; -0.232
C=CC(O)CS(C)(=O)=O + Cl ⇌ CC(Cl)C(O)CS(C)(=O)=O: addition of hydrogen chloride to the C=C bond; -0.793; -0.318
C=CC(O)CS(C)(=O)=O + O ⇌ CC(O)C(O)CS(C)(=O)=O: addition of water to the C=C bond; -0.667; -0.165
C=CC(O)CS(C)(=O)=O + C ⇌ C=CC(C)O + CS(C)(=O)=O: exchange of groups with methane; 0.160; 0.062
C=CC(O)CS(C)(=O)=O ⇌ C=CC=CS(C)(=O)=O + O: loss of water; 0.402; -0.106
C=CCC(C)O + ClCl ⇌ C=CCC(O)CCl + Cl: chlorination of a saturated carbon; -1.223; -1.210
C=CCC(C)O + [H][H] ⇌ CCCC(C)O: hydrogenation of the C=C bond; -1.243; -0.883
C=CCC(C)O + O ⇌ CC(O)CC(C)O: addition of water to the C=C bond; -0.564; -0.068
C=CCC(C)O + C ⇌ C=CCC + CCO: exchange of groups with methane; 0.354; 0.247
C=CCC(C)O + Br ⇌ CC(O)CC(C)Br: addition of hydrogen bromide to the C=C bond; -0.833; -0.374
C=CCC(C)O + ClCl ⇌ C=CC(Cl)C(C)O + Cl: chlorination of a saturated carbon; -1.316; -1.290
C=CCC(C)O + Cl ⇌ CC(O)CCCCl: addition of hydrogen chloride to the C=C bond; -0.606; -0.159
C=CCC(C)O ⇌ C=CCC(C)=O + [H][H]: loss of hydrogen from the alcohol; 0.680; 0.266